## Calculated conformers (gas phase, atoms numbered as in the SMILES, hydrogens last, machine-learned potential, ±0.4 kJ/mol)

### Cc1c([N+](=O)[O-])cnnc1C(C)(C)O[C@H]1CCC[C@H](C(=O)O)CC1

conformer	shape	ΔE (kJ/mol)
1	C2-C3-N4-O5 -44°; N9-C10-C11-C12 8°; C10-C11-O14-C15 -82°; C11-O14-C15-C16 66°; C18-C19-C20-O21 -95°	0.00
2	C2-C3-N4-O5 -123°; N9-C10-C11-C12 4°; C10-C11-O14-C15 -64°; C11-O14-C15-C16 127°; C18-C19-C20-O21 -11°	1.18
3	C2-C3-N4-O5 -136°; N9-C10-C11-C12 23°; C10-C11-O14-C15 177°; C11-O14-C15-C16 121°; C18-C19-C20-O21 -16°	5.76
4	C2-C3-N4-O5 -138°; N9-C10-C11-C12 112°; C10-C11-O14-C15 -180°; C11-O14-C15-C16 121°; C18-C19-C20-O21 -16°	6.38
5	C2-C3-N4-O5 -43°; N9-C10-C11-C12 -112°; C10-C11-O14-C15 -178°; C11-O14-C15-C16 109°; C18-C19-C20-O21 -104°	7.30

### Cc1c([N+](=O)[O-])cnnc1C(C)(C)O[C@H]1CCC[C@@H](C(=O)O)CC1

conformer	shape	ΔE (kJ/mol)
1	C2-C3-N4-O5 -46°; N9-C10-C11-C12 -112°; C10-C11-O14-C15 -85°; C11-O14-C15-C16 63°; C18-C19-C20-O21 6°	0.00
2	C2-C3-N4-O5 -116°; N9-C10-C11-C12 -5°; C10-C11-O14-C15 81°; C11-O14-C15-C16 -179°; C18-C19-C20-O21 -170°; hydrogen bond O22-H···O5 2.12 Å	0.55
3	C2-C3-N4-O5 -46°; N9-C10-C11-C12 2°; C10-C11-O14-C15 -64°; C11-O14-C15-C16 127°; C18-C19-C20-O21 29°	1.53
4	C2-C3-N4-O5 43°; N9-C10-C11-C12 118°; C10-C11-O14-C15 65°; C11-O14-C15-C16 113°; C18-C19-C20-O21 -106°	6.09
5	C2-C3-N4-O5 57°; N9-C10-C11-C12 -116°; C10-C11-O14-C15 -65°; C11-O14-C15-C16 134°; C18-C19-C20-O21 14°	8.15

### Cc1c([N+](=O)[O-])nnc(NCc2ncc[nH]2)c1NN

conformer	shape	ΔE (kJ/mol)
1	C2-C3-N4-O5 -51°; N8-C9-N10-C11 -5°; C9-N10-C11-C12 -74°; N10-C11-C12-N13 -103°; C9-C17-N18-N19 -43°; hydrogen bond N16-H···N8 2.21 Å	0.00
2	C2-C3-N4-O5 52°; N8-C9-N10-C11 8°; C9-N10-C11-C12 -81°; N10-C11-C12-N13 -108°; C9-C17-N18-N19 42°; hydrogen bond N16-H···N8 2.19 Å	3.44
3	C2-C3-N4-O5 133°; N8-C9-N10-C11 -8°; C9-N10-C11-C12 -71°; N10-C11-C12-N13 -102°; C9-C17-N18-N19 75°; hydrogen bond N16-H···N8 2.26 Å	7.00
4	C2-C3-N4-O5 -53°; N8-C9-N10-C11 -5°; C9-N10-C11-C12 -74°; N10-C11-C12-N13 -96°; C9-C17-N18-N19 -132°; hydrogen bond N16-H···N8 2.27 Å	14.62
5	C2-C3-N4-O5 129°; N8-C9-N10-C11 -11°; C9-N10-C11-C12 170°; N10-C11-C12-N13 126°; C9-C17-N18-N19 -46°	20.76

### Cc1c([Si](C)(C)C)c(P(C)C)cc2ncc(F)c(OC(F)(F)F)c12

conformer	shape	ΔE (kJ/mol)
1	C2-C3-Si4-C5 -133°; C3-C8-P9-C10 -128°; C16-C18-O19-C20 -87°; C18-O19-C20-F21 -175°	0.00
2	C2-C3-Si4-C5 -128°; C3-C8-P9-C10 -164°; C16-C18-O19-C20 -87°; C18-O19-C20-F21 -56°	2.76
3	C2-C3-Si4-C5 135°; C3-C8-P9-C10 129°; C16-C18-O19-C20 -57°; C18-O19-C20-F21 -140°	6.84